# Conformers, computed (gas phase, atoms numbered as in the SMILES, hydrogens last, ±0.4 kJ/mol)

## COC(=O)NC(=O)c1ccc(C)cn1

conformer: shape | relative energy (kJ/mol)
1: C1-O2-C3-O4 0°; O2-C3-N5-C6 1°; C3-N5-C6-O7 0°; N5-C6-C8-C9 179°; hydrogen bond N5-H···N14 2.12 Å | 0.0
2: C1-O2-C3-O4 0°; O2-C3-N5-C6 0°; C3-N5-C6-O7 0°; N5-C6-C8-C9 180°; hydrogen bond N5-H···N14 2.12 Å | 0.2
3: C1-O2-C3-O4 0°; O2-C3-N5-C6 -179°; C3-N5-C6-O7 0°; N5-C6-C8-C9 179° | 0.7
4: C1-O2-C3-O4 0°; O2-C3-N5-C6 180°; C3-N5-C6-O7 0°; N5-C6-C8-C9 180° | 0.8

## COC(=O)NC(=O)c1n[nH]nc1N(C)C1CCCCCCC1

1: C1-O2-C3-O4 0°; O2-C3-N5-C6 -178°; C3-N5-C6-O7 0°; N5-C6-C8-N9 -6°; N11-C12-N13-C14 -9° | 0.0
2: C1-O2-C3-O4 0°; O2-C3-N5-C6 -177°; C3-N5-C6-O7 1°; N5-C6-C8-N9 -5°; N11-C12-N13-C14 -9° | 4.3
3: C1-O2-C3-O4 -1°; O2-C3-N5-C6 -2°; C3-N5-C6-O7 1°; N5-C6-C8-N9 5°; N11-C12-N13-C14 -133° | 4.6
4: C1-O2-C3-O4 0°; O2-C3-N5-C6 175°; C3-N5-C6-O7 1°; N5-C6-C8-N9 11°; N11-C12-N13-C14 -147° | 10.8
5: C1-O2-C3-O4 0°; O2-C3-N5-C6 -179°; C3-N5-C6-O7 -3°; N5-C6-C8-N9 164°; N11-C12-N13-C14 102° | 14.5

## COC(=O)NC(=O)c1nc(F)no1

1: C1-O2-C3-O4 -1°; O2-C3-N5-C6 -2°; C3-N5-C6-O7 0°; N5-C6-C8-N9 -1° | 0.0
2: C1-O2-C3-O4 -1°; O2-C3-N5-C6 -180°; C3-N5-C6-O7 0°; N5-C6-C8-N9 0° | 0.7
3: C1-O2-C3-O4 0°; O2-C3-N5-C6 179°; C3-N5-C6-O7 167°; N5-C6-C8-N9 -75° | 7.0
4: C1-O2-C3-O4 0°; O2-C3-N5-C6 0°; C3-N5-C6-O7 0°; N5-C6-C8-N9 -180° | 10.5
5: C1-O2-C3-O4 0°; O2-C3-N5-C6 -180°; C3-N5-C6-O7 0°; N5-C6-C8-N9 -180° | 11.4

## COC(=O)NC(=O)c1nc(OC)c2nonc2n1

1: C1-O2-C3-O4 0°; O2-C3-N5-C6 179°; C3-N5-C6-O7 0°; N5-C6-C8-N9 -180°; N9-C10-O11-C12 0° | 0.0
2: C1-O2-C3-O4 0°; O2-C3-N5-C6 0°; C3-N5-C6-O7 1°; N5-C6-C8-N9 -180°; N9-C10-O11-C12 0° | 0.3
3: C1-O2-C3-O4 0°; O2-C3-N5-C6 180°; C3-N5-C6-O7 0°; N5-C6-C8-N9 0°; N9-C10-O11-C12 0°; hydrogen bond N5-H···N9 2.11 Å | 12.4
4: C1-O2-C3-O4 5°; O2-C3-N5-C6 7°; C3-N5-C6-O7 -167°; N5-C6-C8-N9 -116°; N9-C10-O11-C12 -1° | 12.5

## COC(=O)NC(=O)c1nnc(C(C)(C)C)c(C(F)(F)F)c1C(=O)O

1: C1-O2-C3-O4 0°; O2-C3-N5-C6 -176°; C3-N5-C6-O7 1°; N5-C6-C8-N9 -8°; N10-C11-C12-C13 -145° | 0.0
2: C1-O2-C3-O4 0°; O2-C3-N5-C6 -4°; C3-N5-C6-O7 0°; N5-C6-C8-N9 8°; N10-C11-C12-C13 28° | 0.2
3: C1-O2-C3-O4 1°; O2-C3-N5-C6 178°; C3-N5-C6-O7 -164°; N5-C6-C8-N9 64°; N10-C11-C12-C13 145° | 6.6
4: C1-O2-C3-O4 1°; O2-C3-N5-C6 180°; C3-N5-C6-O7 -164°; N5-C6-C8-N9 62°; N10-C11-C12-C13 27° | 6.7

## COC(=O)N[C@](C)(CCBr)c1nnns1

1: C1-O2-C3-O4 0°; O2-C3-N5-C6 -180°; C3-N5-C6-C7 63°; N5-C6-C8-C9 -49°; C6-C8-C9-Br10 -79° | 0.0
2: C1-O2-C3-O4 -1°; O2-C3-N5-C6 -164°; C3-N5-C6-C7 175°; N5-C6-C8-C9 77°; C6-C8-C9-Br10 -64° | 1.4
3: C1-O2-C3-O4 1°; O2-C3-N5-C6 -179°; C3-N5-C6-C7 177°; N5-C6-C8-C9 -179°; C6-C8-C9-Br10 179° | 3.3
4: C1-O2-C3-O4 0°; O2-C3-N5-C6 -175°; C3-N5-C6-C7 -59°; N5-C6-C8-C9 173°; C6-C8-C9-Br10 -179° | 5.4
5: C1-O2-C3-O4 0°; O2-C3-N5-C6 -173°; C3-N5-C6-C7 -168°; N5-C6-C8-C9 -62°; C6-C8-C9-Br10 -179° | 6.3